## Deprotonation enthalpies (computed, isolated molecules, 298.15 K, ±2 kJ/mol)

### CC(=O)CCC=C=CCF

ion formed: atom | deprotonation enthalpy (kJ/mol)
CC(=O)[CH-]CC=C=CCF: C | 1508.6
[CH2-]C(=O)CCC=C=CCF: C | 1525.3

### CC(=O)NCC=C=CCCl

CC(=O)[N-]CC=C=CCCl: N | 1473.4
[CH2-]C(=O)NCC=C=CCCl: C | 1548.7